Calculated deprotonation enthalpies of CC(=O)NC(CCC(N)=O)CCc1ccccc1 (isolated molecules, 298.15 K, ±0.03 eV)

{"ion_formed": "CC(=O)[N-]C(CCC(N)=O)CCc1ccccc1", "atom": "N", "deprotonation_enthalpy_ev": 14.978}
{"ion_formed": "CC(=O)NC(CCC([NH-])=O)CCc1ccccc1", "atom": "N", "deprotonation_enthalpy_ev": 15.050}
{"ion_formed": "CC(=O)NC(C[CH-]C(N)=O)CCc1ccccc1", "atom": "C", "deprotonation_enthalpy_ev": 15.559}
{"ion_formed": "[CH2-]C(=O)NC(CCC(N)=O)CCc1ccccc1", "atom": "C", "deprotonation_enthalpy_ev": 15.720}